Conformers, computed (isolated molecules, atoms numbered as in the SMILES, hydrogens last, from a machine-learned potential, ±0.004 eV):

OC[C@@H](Br)CC1CC1:

conformer: shape | energy above the lowest (eV)
- 1: H9-O1-C2-C3 62°; O1-C2-C3-Br4 -67°; C2-C3-C5-C6 62°; C3-C5-C6-C7 78° | 0.000
- 2: H9-O1-C2-C3 61°; O1-C2-C3-Br4 -65°; C2-C3-C5-C6 175°; C3-C5-C6-C7 -150° | 0.003
- 3: H9-O1-C2-C3 -58°; O1-C2-C3-Br4 62°; C2-C3-C5-C6 68°; C3-C5-C6-C7 77° | 0.008
- 4: H9-O1-C2-C3 -79°; O1-C2-C3-Br4 175°; C2-C3-C5-C6 170°; C3-C5-C6-C7 -152° | 0.049
- 5: H9-O1-C2-C3 -60°; O1-C2-C3-Br4 64°; C2-C3-C5-C6 -55°; C3-C5-C6-C7 -161° | 0.052

19
OC[C@@H](Br)CC1CC1 conformer 1, 0.000 eV
O 2.276 -1.335 -0.922
C 2.062 -0.006 -0.505
C 0.761 0.577 -1.024
Br 0.917 0.743 -2.979
C -0.475 -0.242 -0.698
C -0.694 -0.347 0.790
C -1.292 0.821 1.525
C -2.096 -0.433 1.316
H 2.330 -1.328 -1.883
H 2.013 -0.032 0.584
H 2.892 0.643 -0.791
H 0.656 1.602 -0.673
H -0.373 -1.234 -1.137
H -1.342 0.234 -1.158
H 0.044 -0.926 1.329
H -0.940 1.039 2.521
H -1.564 1.687 0.938
H -2.900 -0.399 0.596
H -2.277 -1.065 2.172

19
OC[C@@H](Br)CC1CC1 conformer 2, 0.003 eV
O -0.421 2.675 -1.616
C -1.314 1.979 -0.778
C -0.963 0.512 -0.617
Br -1.169 -0.344 -2.379
C 0.434 0.269 -0.082
C 0.736 -1.179 0.188
C 1.707 -1.536 1.274
C 0.236 -1.799 1.462
H -0.464 2.261 -2.483
H -1.242 2.452 0.203
H -2.345 2.072 -1.128
H -1.709 0.017 0.002
H 0.510 0.827 0.858
H 1.163 0.703 -0.766
H 0.739 -1.818 -0.684
H 2.356 -2.383 1.117
H 2.146 -0.725 1.837
H -0.298 -1.159 2.151
H -0.103 -2.823 1.438

19
OC[C@@H](Br)CC1CC1 conformer 3, 0.008 eV
O 0.348 -3.157 -0.903
C 0.650 -1.997 -0.164
C -0.570 -1.164 0.168
Br -1.758 -2.257 1.290
C -0.247 0.130 0.894
C 0.488 1.103 0.005
C -0.302 1.866 -1.022
C 0.250 2.574 0.185
H -0.271 -3.676 -0.381
H 1.186 -2.234 0.760
H 1.307 -1.402 -0.799
H -1.152 -0.979 -0.732
H 0.334 -0.093 1.792
H -1.179 0.590 1.225
H 1.494 0.823 -0.277
H 0.152 2.066 -1.980
H -1.367 1.688 -1.051
H -0.446 2.875 0.954
H 1.083 3.243 0.036

19
OC[C@@H](Br)CC1CC1 conformer 4, 0.049 eV
O -2.569 1.071 -0.655
C -1.619 1.904 -0.008
C -0.232 1.287 -0.072
Br 1.011 2.584 0.708
C -0.131 -0.040 0.651
C 1.163 -0.763 0.401
C 1.188 -2.260 0.480
C 1.300 -1.575 -0.856
H -2.493 1.205 -1.601
H -1.606 2.904 -0.442
H -1.934 1.988 1.031
H 0.094 1.188 -1.107
H -0.961 -0.656 0.293
H -0.287 0.124 1.719
H 2.054 -0.250 0.738
H 2.070 -2.737 0.879
H 0.258 -2.760 0.709
H 0.440 -1.621 -1.510
H 2.255 -1.592 -1.357

FC(F)(F)Oc1ccc(Cc2ccccc2)[nH]1:

- 1: F1-C2-O5-C6 177°; C2-O5-C6-C7 84°; C8-C9-C10-C11 140°; C9-C10-C11-C12 -63° | 0.000
- 2: F1-C2-O5-C6 58°; C2-O5-C6-C7 84°; C8-C9-C10-C11 141°; C9-C10-C11-C12 104° | 0.000
- 3: F1-C2-O5-C6 60°; C2-O5-C6-C7 7°; C8-C9-C10-C11 135°; C9-C10-C11-C12 113° | 0.048
- 4: F1-C2-O5-C6 -61°; C2-O5-C6-C7 3°; C8-C9-C10-C11 -128°; C9-C10-C11-C12 -135° | 0.048
- 5: F1-C2-O5-C6 179°; C2-O5-C6-C7 6°; C8-C9-C10-C11 1°; C9-C10-C11-C12 84° | 0.092